# Electron affinities of radicals (computed, isolated molecules, 298.15 K, machine-learned potential, ±0.5 kcal/mol)

radical	anion	electron affinity (kcal/mol)
COCCCC[NH]	COCCCC[NH-]	18.3
COCC(C[NH])C1CC1	COCC(C[NH-])C1CC1	20.2
CSCCC[NH]	CSCCC[NH-]	21.2
COC(C[NH])CSC	COC(C[NH-])CSC	25.1
[NH]CC(CN)CN	[NH-]CC(CN)CN	25.6
CP(C)C(C[NH])CC#N	CP(C)C(C[NH-])CC#N	33.9
CS(=O)C(C[NH])CCF	CS(=O)C(C[NH-])CCF	34.3
CP(C)C([CH]C#N)CN	CP(C)C([CH-]C#N)CN	41.0
CSCC(C[NH])[N+](=O)[O-]	CSCC(C[NH-])[N+](=O)[O-]	41.4
CS(=O)[C](CN)CCF	CS(=O)[C-](CN)CCF	41.5
[CH2]S(=O)C(CN)CCF	[CH2-]S(=O)C(CN)CCF	46.2
CSCC([O])CN	CSCC([O-])CN	55.8
NCC(CCl)C([O])=O	NCC(CCl)C(=O)[O-]	89.6